Tautomers, calculated (isolated molecules, 298.15 K, from a machine-learned potential, ±0.6 kcal/mol)

| tautomer A | tautomer B | ΔH (A to B) (kcal/mol) | ΔG (A to B) (kcal/mol) |
| --- | --- | --- | --- |
| CC(C)COC(=O)Cc1cccs1 | CC(C)COC(O)=Cc1cccs1 | 21.4 | 21.3 |